## Reaction enthalpies from bond strengths (computed, isolated molecules, 298.15 K, bond dissociation enthalpies in kcal/mol, ±0.6 kcal/mol)

COc1ccc(NC(C)=O)cn1 + hydrogen sulfide, S -> methanethiol, CS + CC(=O)Nc1ccc(O)nc1
Broken: C-O in COc1ccc(NC(C)=O)cn1 68.2, S-H in hydrogen sulfide, S 90.9
Formed: C-S in methanethiol, CS 74.4, O-H in CC(=O)Nc1ccc(O)nc1 91.6
ΔH = 159.1 - 166.0 = -6.9 kcal/mol